**Conformers of O=C(O[C@@H]1CC[C@H]2OCCCC[C@@H]2C1)c1cccc2snnc12 (computed, isolated molecules, atoms numbered as in the SMILES, hydrogens last, from a machine-learned potential, ±0.1 kcal/mol)**

conformer: shape | energy above the lowest (kcal/mol)
- 1: O1-C2-O3-C4 6°; C2-O3-C4-C5 -157°; O1-C2-C15-C16 33°; O3 on C4 equatorial; O8 on C7 equatorial; C12 on C13 equatorial | 0.00
- 2: O1-C2-O3-C4 -3°; C2-O3-C4-C5 -79°; O1-C2-C15-C16 -20°; O3 on C4 equatorial; O8 on C7 equatorial; C12 on C13 equatorial | 0.48
- 3: O1-C2-O3-C4 -1°; C2-O3-C4-C5 -156°; O1-C2-C15-C16 -21°; O3 on C4 equatorial; O8 on C7 equatorial; C12 on C13 equatorial | 0.50
- 4: O1-C2-O3-C4 4°; C2-O3-C4-C5 -159°; O1-C2-C15-C16 24°; O3 on C4 equatorial; O8 on C7 equatorial; C12 on C13 equatorial | 0.94
- 5: O1-C2-O3-C4 -2°; C2-O3-C4-C5 -155°; O1-C2-C15-C16 -17°; O3 on C4 equatorial; O8 on C7 equatorial; C12 on C13 equatorial | 1.08